Geometry of CCC(=O)c1noc(C(=O)c2ncnc3cnncc23)n1, C12H8N6O3 (calculated, isolated molecules, Å, at the energy minimum):

Rotational constants (GHz): 0.738, 0.146, 0.135

29
C12H8N6O3
H -3.72 1.36 -4.49
C 0.00 -0.40 1.94
N 5.10 -0.73 2.85
C 2.48 -0.98 1.98
C 2.89 -0.05 2.98
O -0.16 -0.15 3.11
H -4.81 2.66 -3.98
C 1.19 -1.17 1.44
H -3.74 2.70 -1.72
N -2.88 0.80 0.19
N -0.74 0.33 -0.33
H 1.76 -3.55 -0.67
C -1.96 0.80 -0.74
O -1.39 1.16 -2.98
H 2.17 0.60 3.45
C -2.25 1.26 -2.14
C 1.99 -2.81 0.08
N 4.12 0.07 3.39
C 3.48 -1.80 1.44
N 0.94 -2.06 0.51
C -3.82 2.23 -3.85
H -3.08 2.96 -4.16
N 3.24 -2.73 0.48
O -2.23 0.31 1.31
C -3.62 1.84 -2.39
C -0.98 0.06 0.91
H 5.61 -2.21 1.55
H -4.36 1.11 -2.06
C 4.80 -1.61 1.94